Tautomers (calculated, gas phase, 298.15 K, ±1.7 kJ/mol)

tautomer A: tautomer B | ΔH (A to B) (kJ/mol) | ΔG (A to B) (kJ/mol)
COC1CCC1=C(N)O: COC1CCC1C(N)=O | -99.0 | -100.0
COC1CCC1C(=N)O: COC1CCC1C(N)=O | -51.5 | -53.4